Heats of reaction (computed, isolated molecules, 298.15 K, ±3 kJ/mol):

| reaction | type | reaction enthalpy (kJ/mol) | ΔG (kJ/mol) |
| --- | --- | --- | --- |
| CCOC12CCCCC1C(C(=O)OB(O)O)CCS2 + ClCl ⇌ CCOC12CCCCC1(Cl)C(C(=O)OB(O)O)CCS2 + Cl | chlorination of a saturated carbon | -81.4 | -79.3 |
| CCOC12CCCCC1CCNCC2 + C ⇌ CC + COC12CCCCC1CCNCC2 | exchange of groups with methane | 18.6 | 14.5 |
| CCOC1C(Br)C1NO + ClCl ⇌ CCOC1C(Br)C1(Cl)NO + Cl | chlorination of a saturated carbon | -120.1 | -116.5 |
| CCOC1C(C)N1C(=O)OC + C ⇌ CC + COC(=O)N1C(C)C1OC | exchange of groups with methane | 26.9 | 24.7 |